## Computed conformers of C=CC[C@H](C=C)S/C=C/C(C)(C)C (isolated molecules, atoms numbered as in the SMILES, hydrogens last, ±0.1 kcal/mol)

conformer: shape | ΔE (kcal/mol)
1: C1-C2-C3-C4 -116°; C2-C3-C4-C5 61°; C3-C4-C5-C6 126°; C3-C4-S7-C8 -171°; C4-S7-C8-C9 141° | 0.00
2: C1-C2-C3-C4 121°; C2-C3-C4-C5 -65°; C3-C4-C5-C6 128°; C3-C4-S7-C8 -175°; C4-S7-C8-C9 -141° | 0.01
3: C1-C2-C3-C4 -127°; C2-C3-C4-C5 -178°; C3-C4-C5-C6 123°; C3-C4-S7-C8 -180°; C4-S7-C8-C9 -142° | 0.25
4: C1-C2-C3-C4 -124°; C2-C3-C4-C5 -179°; C3-C4-C5-C6 123°; C3-C4-S7-C8 178°; C4-S7-C8-C9 -146° | 0.26
5: C1-C2-C3-C4 -117°; C2-C3-C4-C5 59°; C3-C4-C5-C6 124°; C3-C4-S7-C8 -172°; C4-S7-C8-C9 -162° | 0.56